**Heats of reaction (calculated, gas phase, 298.15 K, ±4 kJ/mol)**

| reaction | reaction enthalpy (kJ/mol) | Gibbs energy of reaction (kJ/mol) |
| --- | --- | --- |
| NC(=O)C(F)(F)c1noc2c(C=O)cnnc12 + OO → NC(=O)C(F)(F)c1noc2c(C(=O)O)cnnc12 + O | -364.9 | -358.2 |
| NC(=O)C(F)(F)c1noc2c(C=O)cnnc12 + C#N → N#CC(O)c1cnnc2c(C(F)(F)C(N)=O)noc12 | -42.4 | 4.4 |
| NC(=O)C(F)(F)c1noc2c(C=O)cnnc12 + O → N + O=Cc1cnnc2c(C(F)(F)C(=O)O)noc12 | 26.6 | 27.0 |